**Computed enthalpies of isomers (gas phase, 298.15 K)**

C8H11N7O5 (±0.013 eV):

isomer: ΔH relative to the lowest isomer listed (eV)
- CO[C@@H]1c2oc(O)nc2O[C@@]1(NN)OCc1nnn[nH]1: 0.000
- CO[C@@H]1c2oc(O)nc2O[C@]1(NN)OCc1nnn[nH]1: 0.052

C13H21NO3 (±0.03 eV):

- COC(=O)[C@@H]1CC[C@@]23CCC[C@@H]2CNC[C@@H]3O1: 0.000
- COc1ccc(CC(OC)(OC)N(C)C)cc1: 1.421
- O=[N+]([O-])[C@@H]1C[C@@H]2CC[C@@H]2[C@@H]2CCCCOC[C@H]21: 3.448

C12H19F3N2O3 (±0.013 eV):

- COC(=O)[C@@]1(C)[C@@H](C(C)(C)C)[C@]1(N/C=N\O)C(F)(F)F: 0.000
- COC(=O)[C@@]1(C)[C@@H](C(C)(C)C)[C@@]1(N/C=N\O)C(F)(F)F: 0.107
- COC(=O)[C@@]1(C)[C@@H](C(C)(C)C)[C@]1(N/C=N/O)C(F)(F)F: 0.173
- COC(=O)[C@@]1(C)[C@@H](C(C)(C)C)[C@@]1(N/C=N/O)C(F)(F)F: 0.277

C12H15BN4O3S (±0.04 eV):

- NCc1cc(CC(=O)c2cscn2)cc(B(O)O)c1NN: 0.000
- C#C[C@@H]1C[C@H](B(O)OC#N)CC[C@@H]1Sc1nn[nH]c1CO: 2.921

C15H13NO (±0.03 eV):

- Oc1cccc2cc(Cc3ccccc3)[nH]c12: 0.000
- OCc1c[nH]c2cc(-c3ccccc3)ccc12: 0.166
- OCc1ccc2c(-c3ccccc3)c[nH]c2c1: 0.188
- Oc1c[nH]c2cc(Cc3ccccc3)ccc12: 0.337
- COc1cccc2cc(-c3ccccc3)[nH]c12: 0.378
- COc1cc2cccc(-c3ccccc3)c2[nH]1: 0.391
- COc1ccc(-c2ccc(CC#N)cc2)cc1: 0.804
- N#Cc1ccc(-c2ccc(C3CCC3)o2)cc1: 1.590

C10H12N2O2 (±0.01 eV):

- O=C1N[C@@H](CCO)[C@H]1c1ccncc1: 0.000
- O=C1N[C@@H](CCO)[C@@H]1c1ccncc1: 0.003

C11H17N5O2S2 (±0.013 eV):

- CC(=O)[C@@]1(OCn2cnnn2)CN[C@@H]2CS[C@H](C)S[C@H]21: 0.000
- CC(=O)[C@@]1(OCn2cnnn2)CN[C@@H]2CS[C@H](C)S[C@@H]21: 0.037
- CC(=O)[C@@]1(OCn2cnnn2)CN[C@@H]2CS[C@@H](C)S[C@@H]21: 0.070
- CC(=O)[C@@]1(OCn2cnnn2)CN[C@H]2CS[C@@H](C)S[C@@H]21: 0.086

C11H19BrN2O2 (±0.011 eV):

- CC(C)O/N=C/[C@@]12C[C@@H](Br)OC[C@@H]1CCN2: 0.000
- CC(C)O/N=C\[C@@]12C[C@@H](Br)OC[C@@H]1CCN2: 0.081
- CC(C)O/N=C/[C@@]12C[C@@H](Br)OC[C@H]1CCN2: 0.190
- CC(C)O/N=C/[C@@]12C[C@H](Br)OC[C@H]1CCN2: 0.270